Calculated enthalpies of homolysis of C(=CCc1ccccc1)CCc1ccccc1 (isolated molecules, 298.15 K, machine-learned potential, ±0.6 kcal/mol)

| bond | radicals formed | enthalpy of homolysis (kcal/mol) |
| --- | --- | --- |
| C-H | [c]1ccc(CCC=CCc2ccccc2)cc1 + [H] | 112.8 |
| C-H | [c]1ccc(CC=CCCc2ccccc2)cc1 + [H] | 112.7 |
| C-H | [c]1cccc(CCC=CCc2ccccc2)c1 + [H] | 112.5 |
| C-H | [c]1ccccc1CC=CCCc1ccccc1 + [H] | 112.3 |
| C-H | [c]1cccc(CC=CCCc2ccccc2)c1 + [H] | 112.3 |
| C-H | [c]1ccccc1CCC=CCc1ccccc1 + [H] | 112.2 |
| C-H | [C](=CCCc1ccccc1)Cc1ccccc1 + [H] | 108.9 |
| C-H | [C](=CCc1ccccc1)CCc1ccccc1 + [H] | 108.6 |
| C-C | [CH2]CC=CCc1ccccc1 + [c]1ccccc1 | 104.9 |
| C-C | [CH]=CCc1ccccc1 + [CH2]Cc1ccccc1 | 103.7 |
| C-C | [CH]=CCCc1ccccc1 + [CH2]c1ccccc1 | 90.8 |
| C-C | [CH2]C=CCCc1ccccc1 + [c]1ccccc1 | 90.0 |
| C-H | [CH](CC=CCc1ccccc1)c1ccccc1 + [H] | 89.0 |
| C-H | [CH](C=CCc1ccccc1)Cc1ccccc1 + [H] | 87.6 |
| C-H | [CH](C=CCCc1ccccc1)c1ccccc1 + [H] | 79.3 |
| C-C | [CH2]C=CCc1ccccc1 + [CH2]c1ccccc1 | 64.9 |